Conformers (calculated, isolated molecules, atoms numbered as in the SMILES, hydrogens last, from a machine-learned potential, ±0.1 kcal/mol)

**CN(/C=C\S)C[S@](C)=O**

conformer: shape | ΔE (kcal/mol)
1: C1-N2-C3-C4 162°; C3-C4-S5-H15 -116°; C1-N2-C6-S7 -80°; N2-C6-S7-C8 -172° | 0.00
2: C1-N2-C3-C4 163°; C3-C4-S5-H15 -21°; C1-N2-C6-S7 -88°; N2-C6-S7-C8 -179° | 0.42
3: C1-N2-C3-C4 -156°; C3-C4-S5-H15 20°; C1-N2-C6-S7 -70°; N2-C6-S7-C8 -177° | 0.43
4: C1-N2-C3-C4 163°; C3-C4-S5-H15 -37°; C1-N2-C6-S7 67°; N2-C6-S7-C8 60° | 1.66
5: C1-N2-C3-C4 -77°; C3-C4-S5-H15 -12°; C1-N2-C6-S7 159°; N2-C6-S7-C8 -69° | 1.77

**CS(=O)(=O)C/C=C\c1cccc(C2CC2)c1**

1: C1-S2-C5-C6 -66°; S2-C5-C6-C7 108°; C6-C7-C8-C9 -129°; C11-C12-C13-C14 35° | 0.00
2: C1-S2-C5-C6 176°; S2-C5-C6-C7 113°; C6-C7-C8-C9 134°; C11-C12-C13-C14 33° | 0.09
3: C1-S2-C5-C6 66°; S2-C5-C6-C7 -109°; C6-C7-C8-C9 130°; C11-C12-C13-C14 53° | 1.03
4: C1-S2-C5-C6 66°; S2-C5-C6-C7 -106°; C6-C7-C8-C9 -53°; C11-C12-C13-C14 122° | 1.08
5: C1-S2-C5-C6 66°; S2-C5-C6-C7 -107°; C6-C7-C8-C9 -52°; C11-C12-C13-C14 -62° | 1.09